Computed forces (±0.2 kcal/mol/Å), one bond to hydrogen stretched or pressed. Atoms in the order of the SMILES, hydrogens last

| molecule | bond | relaxed length (Å) | length (Å) | force on H, away from its neighbour (kcal/mol/Å) | energy above the relaxed shape (kcal/mol) |
| --- | --- | --- | --- | --- | --- |
| O/N=C(\Cc1ccc(F)cc1)c1ccncc1 | C6–H21 | 1.082 | 1.406 | -108.8 | 23.8 |
| C=C[C@H](OC(=O)C[C@H]1CO1)c1ccco1 | C12–H25 | 1.075 | 1.290 | -101.0 | 13.2 |